Enthalpies of homolysis, calculated (isolated molecules, 298.15 K, from a machine-learned potential, ±1.8 kJ/mol)

CSCC(N)=S

bond: radicals formed | enthalpy of homolysis (kJ/mol)
C-S: C[S] + [CH2]C(N)=S | 274.4
C-S: [CH3] + NC(=S)C[S] | 312.1
C-C: [CH2]SC + N[C]=S | 332.3
C-H: CS[CH]C(N)=S + [H] | 351.9
N-H: CSCC([NH])=S + [H] | 394.6
C-H: [CH2]SCC(N)=S + [H] | 397.8
C-N: CSC[C]=S + [NH2] | 422.0

Fc1ncsn1

C-H: Fc1n[c]sn1 + [H] | 475.9
C-F: [F] + [c]1ncsn1 | 537.1

C#CC(C)CN

C-C: C#C[CH]C + [CH2]N | 298.8
C-C: C#C[CH]CN + [CH3] | 332.4
C-H: C#C[C](C)CN + [H] | 366.0
C-N: C#CC([CH2])C + [NH2] | 367.3
C-H: C#CC(C)[CH]N + [H] | 387.9
N-H: C#CC(C)C[NH] + [H] | 419.0
C-H: C#CC([CH2])CN + [H] | 429.0
C-C: [C]#C + C[CH]CN | 523.0
C-H: [C]#CC(C)CN + [H] | 556.1

CSc1ccc(C=O)o1

C-S: [CH3] + O=Cc1ccc([S])o1 | 254.3
C-H: CSc1ccc([C]=O)o1 + [H] | 379.8
C-S: C[S] + O=Cc1cc[c]o1 | 390.2
C-H: [CH2]Sc1ccc(C=O)o1 + [H] | 399.3
C-C: CSc1cc[c]o1 + [CH]=O | 440.8
C-H: CSc1c[c]c(C=O)o1 + [H] | 501.8
C-H: CSc1[c]cc(C=O)o1 + [H] | 503.1

NC(=O)C1=NOCC1

C-H: NC(=O)C1=NOC[CH]1 + [H] | 351.4
C-H: NC(=O)C1=NO[CH]C1 + [H] | 393.0
C-N: [NH2] + O=[C]C1=NOCC1 | 431.5
C-C: N[C]=O + [C]1=NOCC1 | 435.1
N-H: [NH]C(=O)C1=NOCC1 + [H] | 484.7